Calculated reaction enthalpies from bond strengths (gas phase, 298.15 K, bond dissociation enthalpies in kJ/mol, ±1.9 kJ/mol)

SCC=CCS + BrBr → Br + SCC=CC(S)Br
Broken: H-C in SCC=CCS 344.2, Br-Br in BrBr 192.5
Formed: H-Br in Br 364.7, C-Br in SCC=CC(S)Br 211.3
ΔH = 536.7 - 576.0 = -39.3 kJ/mol